# Computed conformers (gas phase, atoms numbered as in the SMILES, hydrogens last, from a machine-learned potential, ±0.1 kcal/mol)

## CC(=O)N[C@@H]1CCCN(C(F)F)C1

conformer,shape,ΔE (kcal/mol)
1,C1-C2-N4-C5 179°; C2-N4-C5-C6 -79°; C8-N9-C10-F11 -169°; N4 on C5 axial; C10 on N9 equatorial,0.00
2,C1-C2-N4-C5 -176°; C2-N4-C5-C6 -157°; C8-N9-C10-F11 171°; N4 on C5 equatorial; C10 on N9 equatorial,1.84
3,C1-C2-N4-C5 175°; C2-N4-C5-C6 -84°; C8-N9-C10-F11 -58°; N4 on C5 equatorial; C10 on N9 equatorial,2.03
4,C1-C2-N4-C5 179°; C2-N4-C5-C6 -80°; C8-N9-C10-F11 -80°; N4 on C5 axial; C10 on N9 axial,2.11

## CC(=O)NN1CC[C@@H](CO)CC1=O

conformer,shape,ΔE (kcal/mol)
1,C1-C2-N4-N5 -165°; C2-N4-N5-C6 -87°; C7-C8-C9-O10 -56°; C8-C9-O10-H25 175°,0.00
2,C1-C2-N4-N5 162°; C2-N4-N5-C6 87°; C7-C8-C9-O10 59°; C8-C9-O10-H25 177°,0.77
3,C1-C2-N4-N5 162°; C2-N4-N5-C6 88°; C7-C8-C9-O10 -61°; C8-C9-O10-H25 -70°,0.79
4,C1-C2-N4-N5 -166°; C2-N4-N5-C6 -82°; C7-C8-C9-O10 -63°; C8-C9-O10-H25 179°,0.88
5,C1-C2-N4-N5 -162°; C2-N4-N5-C6 -89°; C7-C8-C9-O10 -55°; C8-C9-O10-H25 -70°,0.92

## C=C/C=C(/Cc1ccccc1)C(C)=O

conformer,shape,ΔE (kcal/mol)
1,C1-C2-C3-C4 179°; C3-C4-C5-C6 119°; C4-C5-C6-C7 -35°; C3-C4-C12-C13 150°,0.00
2,C1-C2-C3-C4 179°; C3-C4-C5-C6 121°; C4-C5-C6-C7 100°; C3-C4-C12-C13 -68°,0.93
3,C1-C2-C3-C4 -180°; C3-C4-C5-C6 6°; C4-C5-C6-C7 85°; C3-C4-C12-C13 151°,1.04
4,C1-C2-C3-C4 178°; C3-C4-C5-C6 112°; C4-C5-C6-C7 106°; C3-C4-C12-C13 -29°,1.08

## c1cnc(CS[C@@H]2CCc3cc4c(cc3C2)CCCCC4)nc1

conformer,shape,ΔE (kcal/mol)
1,N3-C4-C5-S6 92°; C4-C5-S6-C7 -63°; C5-S6-C7-C8 -63°,0.00
2,N3-C4-C5-S6 -84°; C4-C5-S6-C7 -61°; C5-S6-C7-C8 -64°,0.04
3,N3-C4-C5-S6 84°; C4-C5-S6-C7 63°; C5-S6-C7-C8 -178°,0.11
4,N3-C4-C5-S6 81°; C4-C5-S6-C7 60°; C5-S6-C7-C8 -95°,0.59
5,N3-C4-C5-S6 -109°; C4-C5-S6-C7 67°; C5-S6-C7-C8 44°,1.39